Computed conformers (isolated molecules, atoms numbered as in the SMILES, hydrogens last, machine-learned potential, ±0.4 kJ/mol):

CS(=O)(=O)[C@H]1CC[C@@H]2CCCCC[C@H]2C1:

conformer	shape	ΔE (kJ/mol)
1	C1-S2-C5-C6 61°; S2 on C5 equatorial; C9 on C8 equatorial; C13 on C14 equatorial	0.0
2	C1-S2-C5-C6 174°; S2 on C5 equatorial; C9 on C8 equatorial; C13 on C14 equatorial	0.0
3	C1-S2-C5-C6 -65°; S2 on C5 equatorial; C9 on C8 equatorial; C13 on C14 equatorial	0.8
4	C1-S2-C5-C6 62°; S2 on C5 equatorial; C9 on C8 equatorial; C13 on C14 equatorial	2.0
5	C1-S2-C5-C6 175°; S2 on C5 equatorial; C9 on C8 equatorial; C13 on C14 equatorial	2.4

CS(=O)(=O)[C@H]1CC[C@@H]2CCCCC[C@@H]2C1:

conformer	shape	ΔE (kJ/mol)
1	C1-S2-C5-C6 163°; S2 on C5 axial; C9 on C8 axial; C13 on C14 equatorial	0.0
2	C1-S2-C5-C6 175°; S2 on C5 equatorial; C9 on C8 equatorial; C13 on C14 axial	4.2
3	C1-S2-C5-C6 -57°; S2 on C5 axial; C9 on C8 axial; C13 on C14 equatorial	9.8
4	C1-S2-C5-C6 179°	9.9
5	C1-S2-C5-C6 58°	10.0

C=C(C)/C=C/OCCC(C)=O:

conformer	shape	ΔE (kJ/mol)
1	C1-C2-C4-C5 -180°; C4-C5-O6-C7 0°; C5-O6-C7-C8 -180°; O6-C7-C8-C9 -180°; C7-C8-C9-C10 -179°	0.0
2	C1-C2-C4-C5 180°; C4-C5-O6-C7 -1°; C5-O6-C7-C8 -179°; O6-C7-C8-C9 64°; C7-C8-C9-C10 -113°	1.3
3	C1-C2-C4-C5 179°; C4-C5-O6-C7 -1°; C5-O6-C7-C8 180°; O6-C7-C8-C9 -58°; C7-C8-C9-C10 -41°	3.5
4	C1-C2-C4-C5 -180°; C4-C5-O6-C7 -2°; C5-O6-C7-C8 -79°; O6-C7-C8-C9 -179°; C7-C8-C9-C10 175°	4.8
5	C1-C2-C4-C5 180°; C4-C5-O6-C7 151°; C5-O6-C7-C8 -75°; O6-C7-C8-C9 77°; C7-C8-C9-C10 -138°	4.9